## Reaction enthalpies from bond strengths, computed (gas phase, 298.15 K, bond dissociation enthalpies in kJ/mol, machine-learned potential, ±2 kJ/mol)

CCCNc1cccc(C)c1 + ClCl (chlorine) -> Cc1cccc(NCCl)c1 + CCCl (chloroethane); broken C-C in CCCNc1cccc(C)c1 335.0, Cl-Cl in ClCl (chlorine) 242.0; formed C-Cl in Cc1cccc(NCCl)c1 329.3, C-Cl in CCCl (chloroethane) 354.2; ΔH 577.0 - 683.5 = -106.5 kJ/mol

CCCNc1cccc(C=O)c1 + CCl (chloromethane) -> C (methane) + CCCNc1cc(C=O)ccc1Cl; broken H-C in CCCNc1cccc(C=O)c1 473.3, C-Cl in CCl (chloromethane) 349.7; formed H-C in C (methane) 438.0, C-Cl in CCCNc1cc(C=O)ccc1Cl 412.8; ΔH 823.0 - 850.8 = -27.8 kJ/mol

CCCNc1cccc(CC)c1 + [H][H] (hydrogen) -> CCCN + CCc1ccccc1 (ethylbenzene); broken N-C in CCCNc1cccc(CC)c1 418.5, H-H in [H][H] (hydrogen) 435.4; formed N-H in CCCN 415.7, C-H in CCc1ccccc1 (ethylbenzene) 470.4; ΔH 853.9 - 886.1 = -32.2 kJ/mol

CCCNc1cccc(CN)c1 + ClCl (chlorine) -> Cl (hydrogen chloride) + CCCNc1cc(Cl)cc(CN)c1; broken H-C in CCCNc1cccc(CN)c1 469.4, Cl-Cl in ClCl (chlorine) 242.0; formed H-Cl in Cl (hydrogen chloride) 431.1, C-Cl in CCCNc1cc(Cl)cc(CN)c1 405.7; ΔH 711.4 - 836.8 = -125.4 kJ/mol

CCCNc1cccc(Cl)c1 + Cl (hydrogen chloride) -> CCCNc1cccc(Cl)c1Cl + [H][H] (hydrogen); broken C-H in CCCNc1cccc(Cl)c1 478.3, Cl-H in Cl (hydrogen chloride) 431.1; formed C-Cl in CCCNc1cccc(Cl)c1Cl 408.5, H-H in [H][H] (hydrogen) 435.4; ΔH 909.4 - 843.9 = 65.5 kJ/mol

CCCNc1cccc(F)c1 + S (hydrogen sulfide) -> CCCNc1cccc(S)c1 + F (hydrogen fluoride); broken C-F in CCCNc1cccc(F)c1 530.6, S-H in S (hydrogen sulfide) 380.5; formed C-S in CCCNc1cccc(S)c1 367.4, F-H in F (hydrogen fluoride) 570.3; ΔH 911.1 - 937.7 = -26.6 kJ/mol